**Calculated geometry (gas phase, Å, at the energy minimum)**

**COC(=O)NCc1ccccc1/C=N/c1cc(C(=O)OC)co1, C16H16N2O5**

Rotational constants (GHz): 0.415, 0.127, 0.101

39
C16H16N2O5
O -3.413 -0.322 0.644
H 0.727 6.301 -3.936
O -1.982 0.772 2.014
C 1.737 0.995 -2.118
C 1.252 2.332 -2.257
C 0.830 -2.298 1.332
C 1.596 3.268 -3.331
H -0.157 3.403 -0.894
C 1.778 -3.207 0.854
H 0.092 -0.226 1.194
H -4.565 0.749 -0.609
C -3.806 0.956 0.135
C 0.423 2.552 -1.199
C 0.701 -0.981 0.699
O 0.973 4.450 -3.183
C 1.284 5.409 -4.198
H -2.955 1.460 -0.315
H 2.394 -2.910 0.018
H 2.352 5.612 -4.210
C 0.014 -2.656 2.419
H -0.657 -0.755 3.213
C -2.461 -0.258 1.595
C 1.169 0.504 -0.984
H 1.229 -5.780 2.983
C 1.122 -4.810 2.520
O 2.347 3.016 -4.240
H 2.413 0.474 -2.771
H 0.981 5.039 -5.174
H -4.208 1.575 0.932
C 0.174 -3.913 2.998
H -1.463 -2.169 3.872
C 1.925 -4.454 1.441
H 2.664 -5.146 1.062
N 1.304 -0.730 -0.408
O 0.356 1.458 -0.413
H -2.541 -2.280 1.523
C -1.055 -1.736 2.957
N -2.117 -1.504 1.999
H -0.456 -4.190 3.834

**COc1c(C)ccc2cccc(C(F)(F)F)c12, C13H11F3O**

Rotational constants (GHz): 0.659, 0.484, 0.306

28
C13H11F3O
C -0.688 -0.098 -0.471
C -1.871 1.895 -0.755
H 3.996 -0.313 2.095
H 0.097 -2.914 2.059
C 2.085 -1.205 1.787
C -0.126 -2.137 1.340
C 0.605 -0.115 0.139
C 1.639 1.868 -1.202
C -1.318 -2.119 0.676
H -1.951 2.697 -1.482
C 3.060 -0.279 1.558
C 0.855 -1.150 1.088
C 2.852 0.716 0.585
H -2.858 1.477 -0.557
O -1.003 0.922 -1.329
H -2.877 -0.551 -1.895
C -1.619 -1.093 -0.244
C -2.937 -1.106 -0.963
F 0.775 2.859 -0.941
F 2.835 2.467 -1.331
C 1.676 0.807 -0.122
H -3.727 -0.666 -0.353
H -3.228 -2.132 -1.183
H -2.054 -2.893 0.852
H -1.449 2.286 0.171
H 3.646 1.414 0.376
H 2.231 -2.000 2.506
F 1.352 1.366 -2.402

**COc1ccc2ccc(OC)nc2c1, C11H11NO2**

Rotational constants (GHz): 1.348, 0.438, 0.332

25
C11H11NO2
N -0.739 0.918 0.719
H -0.303 -3.819 0.723
C 0.033 0.184 -0.142
H 1.164 -3.328 1.606
C 1.378 -0.087 -2.152
C 1.025 -1.951 -0.667
C 0.258 -1.175 0.173
H 1.811 0.337 -3.049
H -1.465 1.889 3.014
C 0.788 -3.843 0.720
O 1.307 -3.262 -0.461
H 0.761 2.561 -2.469
H -0.187 -1.558 1.077
H -2.895 1.463 2.065
H -0.650 3.877 -0.874
C -2.250 2.283 2.373
C -0.942 2.170 0.425
C 0.343 2.107 -1.580
C 0.596 0.738 -1.311
C 1.590 -1.403 -1.843
H 1.131 -4.872 0.724
H -2.822 3.046 2.890
O -1.694 2.937 1.235
H 2.185 -2.046 -2.474
C -0.423 2.834 -0.720

**C(=N/c1ccnnc1)/c1ccc2ccccc2c1, C15H11N3**

Rotational constants (GHz): 1.130, 0.218, 0.196

29
C15H11N3
C 0.306 0.346 -1.786
H -1.049 0.449 -4.118
C -0.919 -0.289 -2.093
C -1.544 -1.083 -1.099
H 2.660 1.230 -1.260
C -2.769 -1.724 -1.402
N 2.729 1.355 0.732
C -2.721 -0.786 -3.629
C 0.886 0.234 -0.540
C 2.161 0.483 4.245
N 0.467 1.876 3.578
H -4.281 -2.068 -2.861
H -1.380 -1.847 0.913
H -3.244 -2.330 -0.642
C -3.345 -1.577 -2.638
C -0.914 -1.221 0.164
C -1.533 -0.157 -3.363
H 0.791 0.942 -2.550
H 0.724 -0.716 1.410
H 2.580 -0.080 5.068
C 1.004 1.918 2.367
C 2.780 0.492 3.000
C 0.263 -0.582 0.444
H -3.185 -0.681 -4.599
H 3.696 -0.051 2.817
N 1.040 1.141 4.534
C 2.147 0.969 -0.336
H 0.487 2.537 1.644
C 2.164 1.219 2.000

**C=Cc1ccoc1/C=N\O, C7H7NO2**

Rotational constants (GHz): 2.598, 0.942, 0.691

17
C7H7NO2
C -1.358 -1.143 0.285
C -0.448 -0.273 -0.398
H -2.179 -1.695 -0.137
C 0.414 0.192 0.570
C 1.520 1.106 0.418
O 0.090 -0.334 1.783
H -2.086 -1.102 -2.436
H 1.694 1.461 -0.588
H -1.361 -1.629 2.460
N 2.351 1.590 1.267
H 2.819 1.589 3.053
C -0.428 0.057 -1.813
O 2.129 1.135 2.565
C -0.982 -1.136 1.585
C -1.294 -0.420 -2.713
H -1.226 -0.136 -3.752
H 0.345 0.737 -2.147

**N=C(CS)OCB(O)O, C3H8BNO3S**

Rotational constants (GHz): 3.584, 0.606, 0.546

17
C3H8BNO3S
C 2.315 0.639 0.185
S 2.692 2.060 -0.879
C -1.344 0.469 -0.263
O -1.484 -2.002 0.494
O -3.274 -0.554 0.990
O -0.008 0.783 0.222
H -0.644 -1.985 -0.001
H 1.659 2.805 -0.474
H -1.276 0.305 -1.341
H -3.647 -1.363 1.348
H 1.706 -1.540 -0.986
H 3.123 -0.071 0.033
H 2.309 0.950 1.226
N 0.819 -1.111 -0.752
B -2.043 -0.774 0.450
C 1.000 0.006 -0.165
H -1.902 1.384 -0.086